Computed forces (±9 kJ/mol/nm), one bond to hydrogen stretched or pressed. Atoms in the order of the SMILES, hydrogens last

molecule,bond,relaxed length (nm),length (nm),"force on H, away from its neighbour (kJ/mol/nm)",energy above the relaxed shape (kJ/mol)
C=C[C@H](S/C=C/Cl)c1ccc(C)cc1,C10–H22,0.1083,0.0952,6392,36.5
CC(=O)O[C@H](N)Cc1ccc(Cl)cc1,N6–H19,0.1010,0.0929,4509,16.7